# Enthalpies of isomers (computed, isolated molecules, 298.15 K)

## C9H17N3O3S (±0.03 eV)

| isomer | enthalpy above the lowest of these (eV) |
| --- | --- |
| CS[C@@H]1[C@@H](CNC(=O)O)N(C(C)=O)C[C@@H]1N | 0.000 |
| NC[C@@]12COCS[C@@H]1[C@@H]([N+](=O)[O-])CCCN2 | 4.607 |
| CN(C)CC(C)(C)c1nonc1S(C)(=O)=O | 4.616 |
| NN[C@@]12CC[C@@H](C[N+](=O)[O-])O[C@H]1CCSC2 | 4.830 |
| CS[C@@H]1CC[C@@H](N(C)N)[C@]1(C(C)=O)[N+](=O)[O-] | 5.224 |

## C7H10N2O3 (±0.02 eV)

| isomer | enthalpy above the lowest of these (eV) |
| --- | --- |
| CC(=O)N[C@@H](O)C(=O)CCC#N | 0.000 |
| C#CCC/C(=N\C[N+](=O)[O-])OC | 5.246 |

## C8H14N2O (±0.009 eV)

| isomer | enthalpy above the lowest of these (eV) |
| --- | --- |
| CC(=O)N[C@@H]1N[C@@H]1C1CCC1 | 0.000 |
| CC(=O)N[C@@H]1N[C@H]1C1CCC1 | 0.008 |

## C6H11NO3 (±0.02 eV)

| isomer | enthalpy above the lowest of these (eV) |
| --- | --- |
| CN(/C=C/C(=O)O)CCO | 0.000 |
| CC(=O)O/C=N/CCCO | 0.043 |
| NCCO/C=C\CC(=O)O | 0.207 |
| COCN(C)/C=C/C(=O)O | 0.229 |
| NC(=O)/C=C/OCCCO | 0.230 |
| NC(=O)CO/C=C\CCO | 0.275 |
| COC(=O)/C=C/N(C)CO | 0.284 |
| COC/C=N/CCC(=O)O | 0.349 |
| CN(C)CO/C=C/C(=O)O | 0.380 |
| COC(=O)/C=C/OCCN | 0.515 |
| COC/C=C\OCC(N)=O | 0.759 |
| CC(C)/C=C/OC[N+](=O)[O-] | 3.336 |

## C16H20N2O4S (±0.04 eV)

| isomer | enthalpy above the lowest of these (eV) |
| --- | --- |
| COC(=O)[C@@H]1[C@@H]2NCSC[C@@H]2C[C@H]1C(=O)Cc1cccnc1O | 0.000 |
| C=COc1cc(O[C@@H]2C[C@@H]3CNCS[C@H]3C2)nc(C(=O)OC)c1 | 1.424 |

## C12H21N3 (±0.011 eV)

| isomer | enthalpy above the lowest of these (eV) |
| --- | --- |
| C[C@@H]1C[C@H]1NCc1cncn1C(C)(C)C | 0.000 |
| C[C@@H]1C[C@@H]1NCc1cncn1C(C)(C)C | 0.038 |

## C11H8N2O3S2 (±0.03 eV)

| isomer | enthalpy above the lowest of these (eV) |
| --- | --- |
| C#Cc1cc(S(N)(=O)=O)c(Oc2ccccn2)s1 | 0.000 |
| C#Cc1nscc1Oc1cccc(S(N)(=O)=O)c1 | 0.144 |

## C11H17N (±0.01 eV)

| isomer | enthalpy above the lowest of these (eV) |
| --- | --- |
| NC[C@H]1C=C[C@@H](C2CCC2)C=C1 | 0.000 |
| NC[C@H]1C=C[C@H](C2CCC2)C=C1 | 0.007 |